Geometry, calculated (isolated molecules, Å, at the energy minimum):

20
C7H9NO3
H -1.36 0.96 -1.47
H -1.64 -2.81 1.35
O -1.37 3.84 -0.63
H -1.47 -3.90 -0.04
C 0.34 -0.96 0.40
H 2.28 1.78 -0.25
H 1.45 1.35 1.27
H -0.11 -3.62 1.07
O -0.82 -1.91 -1.45
H 1.24 -1.44 0.78
N -0.30 3.52 -0.15
H 1.26 -0.16 -1.38
H -0.20 -0.59 1.28
C -0.51 -2.01 -0.28
C -0.45 1.11 -0.91
C 0.69 0.19 -0.52
C -0.96 -3.17 0.57
O 0.47 4.26 0.45
C 1.34 1.44 0.19
C 0.12 2.15 -0.29
SMILES: CC(=O)C[C@H]1C=C([N+](=O)[O-])C1